Bond dissociation enthalpy by substituent (calculated, isolated molecules, 298.15 K, ±0.5 kcal/mol)

substituent,molecule,product,bond dissociation enthalpy (kcal/mol)
formyl,C=CCC(N)CC=O,C=CCC(N)[CH]C=O + [H],90.8
ethynyl,C#CCC(N)CC=C,C#C[CH]C(N)CC=C + [H],91.1
amino,C=CCC(N)CN,C=CCC(N)[CH]N + [H],92.5
hydroxy,C=CCC(N)CO,C=CCC(N)[CH]O + [H],93.2
methylthio,C=CCC(N)CSC,C=CCC(N)[CH]SC + [H],93.6
cyano,C=CCC(N)CC#N,C=CCC(N)[CH]C#N + [H],94.0
mercapto,C=CCC(N)CS,C=CCC(N)[CH]S + [H],94.2
methoxycarbonyl,C=CCC(N)CC(=O)OC,C=CCC(N)[CH]C(=O)OC + [H],96.3
cyclopropyl,C=CCC(N)CC1CC1,C=CCC(N)[CH]C1CC1 + [H],97.7
nitro,C=CCC(N)C[N+](=O)[O-],C=CCC(N)[CH][N+](=O)[O-] + [H],97.7
carbamoyl,C=CCC(N)CC(N)=O,C=CCC(N)[CH]C(N)=O + [H],97.8
chloro,C=CCC(N)CCl,C=CCC(N)[CH]Cl + [H],98.4
isopropyl,C=CCC(N)CC(C)C,C=CCC(N)[CH]C(C)C + [H],98.6
methyl,C=CCC(N)CC,C=CCC(N)[CH]C + [H],99.0
benzyl,C=CCC(N)CCc1ccccc1,C=CCC(N)[CH]Cc1ccccc1 + [H],99.6
acetoxy,C=CCC(N)COC(C)=O,C=CCC(N)[CH]OC(C)=O + [H],99.6
ethyl,C=CCC(N)CCC,C=CCC(N)[CH]CC + [H],100.0
hydroxymethyl,C=CCC(N)CCO,C=CCC(N)[CH]CO + [H],101.0
methylsulfonyl,C=CCC(N)CS(C)(=O)=O,C=CCC(N)[CH]S(C)(=O)=O + [H],101.1
H,C=CCC(C)N,[CH2]C(N)CC=C + [H],102.7

substituent,molecule,product,bond dissociation enthalpy (kcal/mol)
phenyl,CC(=O)OC1CN(c2ccccc2)CCO1,CC(=O)OC1[CH]N(c2ccccc2)CCO1 + [H],89.8
isopropyl,CC(=O)OC1CN(C(C)C)CCO1,CC(=O)OC1[CH]N(C(C)C)CCO1 + [H],90.3
aminomethyl,CC(=O)OC1CN(CN)CCO1,CC(=O)OC1[CH]N(CN)CCO1 + [H],90.5
vinyl,C=CN1CCOC(OC(C)=O)C1,C=CN1[CH]C(OC(C)=O)OCC1 + [H],91.2
amino,CC(=O)OC1CN(N)CCO1,CC(=O)OC1[CH]N(N)CCO1 + [H],91.8
acetyl,CC(=O)OC1CN(C(C)=O)CCO1,CC(=O)OC1[CH]N(C(C)=O)CCO1 + [H],92.6
carbamoyl,CC(=O)OC1CN(C(N)=O)CCO1,CC(=O)OC1[CH]N(C(N)=O)CCO1 + [H],93.0
methyl,CC(=O)OC1CN(C)CCO1,CC(=O)OC1[CH]N(C)CCO1 + [H],93.1
ethynyl,C#CN1CCOC(OC(C)=O)C1,C#CN1[CH]C(OC(C)=O)OCC1 + [H],93.1
nitro,CC(=O)OC1CN([N+](=O)[O-])CCO1,CC(=O)OC1[CH]N([N+](=O)[O-])CCO1 + [H],93.2
methylthio,CSN1CCOC(OC(C)=O)C1,CSN1[CH]C(OC(C)=O)OCC1 + [H],93.2
formyl,CC(=O)OC1CN(C=O)CCO1,CC(=O)OC1[CH]N(C=O)CCO1 + [H],93.8
carboxy,CC(=O)OC1CN(C(=O)O)CCO1,CC(=O)OC1[CH]N(C(=O)O)CCO1 + [H],94.5
methoxycarbonyl,COC(=O)N1CCOC(OC(C)=O)C1,COC(=O)N1[CH]C(OC(C)=O)OCC1 + [H],95.1
methylsulfonyl,CC(=O)OC1CN(S(C)(=O)=O)CCO1,CC(=O)OC1[CH]N(S(C)(=O)=O)CCO1 + [H],95.2
acetamido,CC(=O)NN1CCOC(OC(C)=O)C1,CC(=O)NN1[CH]C(OC(C)=O)OCC1 + [H],95.2
hydroxymethyl,CC(=O)OC1CN(CO)CCO1,CC(=O)OC1[CH]N(CO)CCO1 + [H],95.4
mercapto,CC(=O)OC1CN(S)CCO1,CC(=O)OC1[CH]N(S)CCO1 + [H],95.7
cyano,CC(=O)OC1CN(C#N)CCO1,CC(=O)OC1[CH]N(C#N)CCO1 + [H],96.0
acetoxy,CC(=O)OC1CN(OC(C)=O)CCO1,CC(=O)OC1[CH]N(OC(C)=O)CCO1 + [H],97.2

substituent,molecule,product,bond dissociation enthalpy (kcal/mol)
amino,NCSSCC(N)=O,NCSS[CH]C(N)=O + [H],90.0
methoxymethyl,COCCSSCC(N)=O,COCCSS[CH]C(N)=O + [H],90.0
silyl,NC(=O)CSSC[SiH3],NC(=O)[CH]SSC[SiH3] + [H],90.6
H,CSSCC(N)=O,CSS[CH]C(N)=O + [H],90.6
fluoro,NC(=O)CSSCF,NC(=O)[CH]SSCF + [H],91.4
formyl,NC(=O)CSSCC=O,NC(=O)[CH]SSCC=O + [H],92.2